**Reaction enthalpies from bond strengths, calculated (gas phase, 298.15 K, bond dissociation enthalpies in kcal/mol, machine-learned potential, ±0.5 kcal/mol)**

C#CCC(=O)CC(C)=O + Br → C#CBr + CC(=O)CC(C)=O; broken C-C in C#CCC(=O)CC(C)=O 118.5, Br-H in Br 87.2; formed C-Br in C#CBr 95.3, C-H in CC(=O)CC(C)=O 96.4; ΔH 205.7 - 191.7 = 14.0 kcal/mol

C#CCC(=O)CSC + N → CSN + C#CCC(C)=O; broken S-C in C#CCC(=O)CSC 67.3, N-H in N 107.2; formed S-N in CSN 67.1, C-H in C#CCC(C)=O 95.9; ΔH 174.5 - 163.0 = 11.5 kcal/mol

C#CCCC(=O)Cl + ClCl → O=C(Cl)CCl + C#CCCl; broken C-C in C#CCCC(=O)Cl 74.3, Cl-Cl in ClCl 57.8; formed C-Cl in O=C(Cl)CCl 75.3, C-Cl in C#CCCl 69.6; ΔH 132.1 - 144.9 = -12.8 kcal/mol

C=C(C)CC=O + BrBr → Br + C=C(C)CC(=O)Br; broken H-C in C=C(C)CC=O 88.9, Br-Br in BrBr 46.0; formed H-Br in Br 87.2, C-Br in C=C(C)CC(=O)Br 69.3; ΔH 134.9 - 156.5 = -21.6 kcal/mol

C=CC(=O)CC(=C)C + ClCl → C=CC(=O)Cl + C=C(C)CCl; broken C-C in C=CC(=O)CC(=C)C 70.0, Cl-Cl in ClCl 57.8; formed C-Cl in C=CC(=O)Cl 83.6, C-Cl in C=C(C)CCl 71.3; ΔH 127.8 - 154.9 = -27.1 kcal/mol

C=CC(=O)CCC + C → C=CC(=O)CC(C)C + [H][H]; broken C-H in C=CC(=O)CCC 98.9, C-H in C 104.7; formed C-C in C=CC(=O)CC(C)C 88.5, H-H in [H][H] 104.1; ΔH 203.6 - 192.6 = 11.0 kcal/mol